Reaction energies (calculated, gas phase, 298.15 K, ±3 kJ/mol)

reaction: reaction enthalpy (kJ/mol); ΔG (kJ/mol)
C=CC=C(C(=O)Br)c1cccs1 + bromine (BrBr) → C=CC(Br)C(Br)(C(=O)Br)c1cccs1: -59.3; -8.0
C=CC=C(C(=O)Br)c1cccs1 + methane (C) → C=CC=C(C)c1cccs1 + O=CBr: 31.0; 21.3
C=CC=C(C(=O)Br)c1cccs1 + hydrogen chloride (Cl) → O=C(Br)C(=CCCCl)c1cccs1: -43.4; 1.6
C=CC=C(C(=O)Br)c1cccs1 + chlorine (ClCl) → C=CC=C(C(=O)Br)c1sccc1Cl + hydrogen chloride (Cl): -119.9; -116.2